Bond dissociation enthalpies of C=CC(CC(C)=O)OCC=CCC(=O)O (computed, isolated molecules, 298.15 K, machine-learned potential, ±3 kJ/mol)

bond	radicals formed	bond dissociation enthalpy (kJ/mol)
C-C	vinyl radical, [CH]=C + CC(=O)C[CH]OCC=CCC(=O)O	407
C-C	C=C[CH]OCC=CCC(=O)O + [CH2]C(C)=O	289
C-C	[CH2]C(C=C)OCC=CCC(=O)O + acetyl radical, C[C]=O	358
C-C	C=CC(C[C]=O)OCC=CCC(=O)O + methyl radical, [CH3]	359
C-O	C=C[CH]CC(C)=O + [O]CC=CCC(=O)O	311
C-O	C=CC([O])CC(C)=O + [CH2]C=CCC(=O)O	305
C-C	[CH2]OC(C=C)CC(C)=O + [CH]=CCC(=O)O	415
C-C	[CH]=CCOC(C=C)CC(C)=O + [CH2]C(=O)O	408
C-C	[CH2]C=CCOC(C=C)CC(C)=O + O=[C]O	329
C-O	C=CC(CC(C)=O)OCC=CC[C]=O + hydroxyl radical, [OH]	458
C-H	[CH]=CC(CC(C)=O)OCC=CCC(=O)O + hydrogen atom, [H]	467
C-H	C=[C]C(CC(C)=O)OCC=CCC(=O)O + hydrogen atom, [H]	451
C-H	C=C[C](CC(C)=O)OCC=CCC(=O)O + hydrogen atom, [H]	351
C-H	C=CC([CH]C(C)=O)OCC=CCC(=O)O + hydrogen atom, [H]	402
C-H	[CH2]C(=O)CC(C=C)OCC=CCC(=O)O + hydrogen atom, [H]	403
C-H	C=CC(CC(C)=O)O[CH]C=CCC(=O)O + hydrogen atom, [H]	339
C-H	C=CC(CC(C)=O)OC[C]=CCC(=O)O + hydrogen atom, [H]	460
C-H	C=CC(CC(C)=O)OCC=[C]CC(=O)O + hydrogen atom, [H]	456
C-H	C=CC(CC(C)=O)OCC=C[CH]C(=O)O + hydrogen atom, [H]	344
O-H	C=CC(CC(C)=O)OCC=CCC([O])=O + hydrogen atom, [H]	460